Conformers, computed (isolated molecules, atoms numbered as in the SMILES, hydrogens last, ±0.4 kJ/mol)

C=CNN[C@@H]1CC[C@@H]1N[C@@]1(S)CCC[C@@H]1O:

| conformer | shape | ΔE (kJ/mol) |
| --- | --- | --- |
| 1 | C1-C2-N3-N4 -15°; C2-N3-N4-C5 154°; N3-N4-C5-C6 -74°; C7-C8-N9-C10 171°; C8-N9-C10-S11 60° | 0.00 |
| 2 | C1-C2-N3-N4 14°; C2-N3-N4-C5 -163°; N3-N4-C5-C6 44°; C7-C8-N9-C10 163°; C8-N9-C10-S11 176°; hydrogen bond N3-H···N9 2.13 Å | 0.68 |
| 3 | C1-C2-N3-N4 -142°; C2-N3-N4-C5 -146°; N3-N4-C5-C6 -177°; C7-C8-N9-C10 146°; C8-N9-C10-S11 180° | 6.33 |
| 4 | C1-C2-N3-N4 144°; C2-N3-N4-C5 -46°; N3-N4-C5-C6 -77°; C7-C8-N9-C10 95°; C8-N9-C10-S11 -53° | 7.23 |
| 5 | C1-C2-N3-N4 -147°; C2-N3-N4-C5 88°; N3-N4-C5-C6 171°; C7-C8-N9-C10 98°; C8-N9-C10-S11 -53°; hydrogen bond N3-H···N9 2.23 Å | 8.47 |

C=CNN[C@@H]1CC[C@@H]1N[C@@]1(S)CCC[C@H]1O:

| conformer | shape | ΔE (kJ/mol) |
| --- | --- | --- |
| 1 | C1-C2-N3-N4 -15°; C2-N3-N4-C5 88°; N3-N4-C5-C6 -166°; C7-C8-N9-C10 76°; C8-N9-C10-S11 -79°; hydrogen bond O16-H···N9 2.06 Å | 0.00 |
| 2 | C1-C2-N3-N4 17°; C2-N3-N4-C5 62°; N3-N4-C5-C6 -167°; C7-C8-N9-C10 79°; C8-N9-C10-S11 -74°; hydrogen bond O16-H···N9 2.09 Å | 6.91 |
| 3 | C1-C2-N3-N4 -14°; C2-N3-N4-C5 86°; N3-N4-C5-C6 -168°; C7-C8-N9-C10 156°; C8-N9-C10-S11 -62°; hydrogen bond O16-H···N9 2.09 Å | 10.79 |
| 4 | C1-C2-N3-N4 145°; C2-N3-N4-C5 88°; N3-N4-C5-C6 -175°; C7-C8-N9-C10 152°; C8-N9-C10-S11 -73°; hydrogen bond O16-H···N9 2.08 Å | 15.84 |
| 5 | C1-C2-N3-N4 145°; C2-N3-N4-C5 153°; N3-N4-C5-C6 166°; C7-C8-N9-C10 148°; C8-N9-C10-S11 51°; hydrogen bond N3-H···N9 2.28 Å | 17.55 |

C=CNN[C@@H]1CC[C@@H]1N[C@]1(S)CCC[C@@H]1O:

| conformer | shape | ΔE (kJ/mol) |
| --- | --- | --- |
| 1 | C1-C2-N3-N4 17°; C2-N3-N4-C5 93°; N3-N4-C5-C6 170°; C7-C8-N9-C10 108°; C8-N9-C10-S11 69°; hydrogen bond O16-H···N9 2.12 Å | 0.00 |
| 2 | C1-C2-N3-N4 25°; C2-N3-N4-C5 -132°; N3-N4-C5-C6 174°; C7-C8-N9-C10 95°; C8-N9-C10-S11 64° | 4.55 |
| 3 | C1-C2-N3-N4 -142°; C2-N3-N4-C5 -89°; N3-N4-C5-C6 -75°; C7-C8-N9-C10 89°; C8-N9-C10-S11 -49°; hydrogen bond O16-H···N9 2.11 Å | 5.01 |
| 4 | C1-C2-N3-N4 15°; C2-N3-N4-C5 -150°; N3-N4-C5-C6 -177°; C7-C8-N9-C10 129°; C8-N9-C10-S11 -47° | 9.44 |
| 5 | C1-C2-N3-N4 -15°; C2-N3-N4-C5 89°; N3-N4-C5-C6 -171°; C7-C8-N9-C10 168°; C8-N9-C10-S11 150° | 13.55 |

C=CNN[C@@H]1CC[C@@H]1N[C@]1(S)CCC[C@H]1O:

| conformer | shape | ΔE (kJ/mol) |
| --- | --- | --- |
| 1 | C1-C2-N3-N4 -16°; C2-N3-N4-C5 90°; N3-N4-C5-C6 -168°; C7-C8-N9-C10 160°; C8-N9-C10-S11 38° | 0.00 |
| 2 | C1-C2-N3-N4 163°; C2-N3-N4-C5 -114°; N3-N4-C5-C6 -162°; C7-C8-N9-C10 152°; C8-N9-C10-S11 54° | 3.74 |
| 3 | C1-C2-N3-N4 17°; C2-N3-N4-C5 64°; N3-N4-C5-C6 -174°; C7-C8-N9-C10 84°; C8-N9-C10-S11 74° | 9.52 |
| 4 | C1-C2-N3-N4 -148°; C2-N3-N4-C5 93°; N3-N4-C5-C6 -67°; C7-C8-N9-C10 143°; C8-N9-C10-S11 59° | 14.30 |
| 5 | C1-C2-N3-N4 13°; C2-N3-N4-C5 -163°; N3-N4-C5-C6 -71°; C7-C8-N9-C10 93°; C8-N9-C10-S11 64° | 14.77 |